**Calculated bond lengths and angles (isolated molecules, atoms numbered as in the SMILES, hydrogens last)**

**FC(F)(F)OC1C=CC=C1**

bond	length (Å)
F1-C2	1.319
C2-F3	1.340
C2-F4	1.340
C2-O5	1.336
O5-C6	1.440
C6-C7	1.508
C7=C8	1.341
C8-C9	1.476
C9=C10	1.340
C10-C6	1.503

angle	value (degrees)
F1-C2-F3	108.4
F1-C2-F4	108.2
F1-C2-O5	108.4
F3-C2-F4	106.2
F3-C2-O5	112.8
F4-C2-O5	112.6
C2-O5-C6	115.4
O5-C6-C7	114.7
O5-C6-C10	110.0
C7-C6-C10	103.6
C6-C7-C8	108.6
C7-C8-C9	109.4
C8-C9-C10	109.3
C9-C10-C6	108.9

**CS[C@@]1(C(=O)Oc2ccc(F)cn2)CCC[C@H](NCC#N)C1**

bond	length (Å)
C1-S2	1.803
S2-C3	1.833
C3-C4	1.516
C4=O5	1.199
C4-O6	1.370
O6-C7	1.378
C7:C8	1.391
C8:C9	1.384
C9:C10	1.384
C10-F11	1.338
C10:C12	1.380
C12:N13	1.338
C3-C14	1.528
C14-C15	1.527
C15-C16	1.523
C16-C17	1.528
C17-N18	1.460
N18-C19	1.449
C19-C20	1.473
C20#N21	1.156
C17-C22	1.528
C22-C3	1.534
N13:C7	1.319

angle	value (degrees)
C1-S2-C3	102.0
S2-C3-C4	105.2
S2-C3-C14	111.7
S2-C3-C22	105.5
C4-C3-C14	110.7
C4-C3-C22	113.0
C14-C3-C22	110.5
C3-C4-O5	125.4
C3-C4-O6	111.2
O5-C4-O6	123.2
C4-O6-C7	117.4
O6-C7-C8	121.0
O6-C7-N13	114.0
C8-C7-N13	124.9

**O=[N+]([O-])c1c(O)cccc1OCc1ccc2occc2c1**

bond	length (Å)
O1=N2	1.214
N2-O3	1.241
N2-C4	1.451
C4:C5	1.404
C5-O6	1.340
C5:C7	1.394
C7:C8	1.380
C8:C9	1.394
C9:C10	1.388
C10-O11	1.347
O11-C12	1.425
C12-C13	1.506
C13:C14	1.404
C14:C15	1.388
C15:C16	1.384
C16:O17	1.362
O17:C18	1.369
C18:C19	1.350
C19:C20	1.441
C20:C21	1.396
C10:C4	1.411
C21:C13	1.389
C20:C16	1.398

angle	value (degrees)
O1-N2-O3	123.2
O1-N2-C4	119.5
O3-N2-C4	117.2
N2-C4-C5	118.7
N2-C4-C10	120.2
C5-C4-C10	121.1
C4-C5-O6	123.6
C4-C5-C7	118.9
O6-C5-C7	117.5
C5-C7-C8	119.7
C7-C8-C9	121.9
C8-C9-C10	119.6
C9-C10-O11	124.4
C9-C10-C4	118.8

**CC(=O)O[C@@H](CC=O)c1ccco1**

bond	length (Å)
C1-C2	1.498
C2=O3	1.203
C2-O4	1.350
O4-C5	1.446
C5-C6	1.513
C6-C7	1.505
C7=O8	1.206
C5-C9	1.483
C9:C10	1.356
C10:C11	1.431
C11:C12	1.355
C12:O13	1.359
O13:C9	1.366

angle	value (degrees)
C1-C2-O3	125.8
C1-C2-O4	110.6
O3-C2-O4	123.6
C2-O4-C5	115.3
O4-C5-C6	105.4
O4-C5-C9	110.7
C6-C5-C9	113.1
C5-C6-C7	112.8
C6-C7-O8	124.3
C5-C9-C10	132.6
C5-C9-O13	117.1
C10-C9-O13	110.3
C9-C10-C11	106.3
C10-C11-C12	106.0

**COC[C@@H](C)C=O**

bond	length (Å)
C1-O2	1.409
O2-C3	1.411
C3-C4	1.513
C4-C5	1.528
C4-C6	1.504
C6=O7	1.208

angle	value (degrees)
C1-O2-C3	111.3
O2-C3-C4	108.1
C3-C4-C5	112.6
C3-C4-C6	111.2
C5-C4-C6	109.4
C4-C6-O7	124.8